A distorted molecule: calculated positions (Å) and forces (kJ/mol/Å, ±0.9); atoms in the order of the SMILES, hydrogens last

**C=C[C@H](F)C[C@H](C=C)N(C)C**

Energy above the relaxed shape: 466.2 kJ/mol

27
positions, forces
C -2.691 -1.297 2.970 62.2 -74.8 -281.0
C -2.104 -0.311 2.234 -65.9 -353.9 151.7
C -1.505 -0.554 0.902 -76.0 363.1 41.1
F -1.720 -1.775 0.434 -133.0 -171.7 -91.6
C -0.060 -0.387 0.876 423.6 400.4 -51.7
C 0.597 -0.430 -0.568 -271.1 -49.2 105.9
C 2.122 -0.369 -0.557 -205.1 -135.1 -549.8
C 2.965 -0.263 0.396 -538.6 -6.5 552.1
N -0.103 0.749 -1.193 86.1 -153.9 -674.7
C 0.029 0.467 -2.787 222.4 -737.3 409.4
C 0.547 2.050 -1.270 -558.3 8.6 375.9
H -2.872 -2.320 2.542 32.0 117.9 27.2
H -3.015 -1.195 3.950 -50.6 59.0 148.8
H -1.911 0.576 2.739 32.1 167.8 31.5
H -1.933 0.329 0.308 29.7 -168.8 -29.2
H 0.371 0.681 1.353 -156.6 -236.8 -104.9
H 0.519 -1.072 1.395 32.7 -172.3 157.4
H 0.058 -1.446 -1.069 197.1 265.1 93.5
H 2.572 -0.524 -1.624 -81.4 57.7 174.4
H 3.902 -0.163 0.266 623.9 41.7 -84.0
H 2.554 -0.239 1.471 90.1 11.6 -156.3
H 1.068 0.276 -3.193 -79.3 79.0 85.5
H -0.474 -0.550 -3.035 68.5 107.4 81.5
H -0.490 1.006 -3.375 -325.1 485.8 -339.4
H -0.179 2.829 -1.603 116.8 -74.3 -38.3
H 1.509 2.063 -1.363 556.7 21.8 -271.9
H 0.628 2.193 -0.238 -32.9 147.8 237.1

Bond to hydrogen, length, relaxed length, force on H away from its neighbour:
C1–H12 1.124 1.080 -122.9
C1–H13 1.037 1.079 162.2
C2–H14 1.039 1.083 164.6
C3–H15 1.147 1.091 -125.9
C5–H16 1.247 1.093 -297.2
C5–H17 1.036 1.091 211.0
C6–H18 1.255 1.093 -336.7
C7–H19 1.168 1.085 -198.3
C8–H20 0.951 1.081 630.4
C8–H21 1.151 1.082 -177.9
C10–H22 1.132 1.100 -116.8
C10–H23 1.161 1.087 -141.1
C10–H24 0.952 1.090 662.2
C11–H25 1.116 1.089 -116.4
C11–H26 0.967 1.098 580.5
C11–H27 1.045 1.089 251.8